Computed heats of reaction (isolated molecules, 298.15 K, machine-learned potential, ±0.5 kcal/mol)

| reaction | reaction enthalpy (kcal/mol) | ΔG (kcal/mol) |
| --- | --- | --- |
| Cc1ccc(C2C=N2)c(Cl)c1 + Cl -> Cc1ccc(C2C=N2)cc1 + ClCl | 29.1 | 28.5 |
| Cc1ccc(C2C=N2)cc1[N+](=O)[O-] + O -> Cc1ccc(C2C=N2)cc1 + O[N+](=O)[O-] | 28.8 | 26.5 |
| FC(F)(F)C1(Cl)C=N1 + Cl -> FC(F)(F)C1C=N1 + ClCl | 26.9 | 26.0 |
| CC1C=N1 + FC(F)F -> FC(F)(F)C1C=N1 + C | -5.8 | -4.2 |
| NC(=O)C1C=N1 -> N#CC1C=N1 + O | 21.7 | 10.3 |
| N#CC1(Cl)C=N1 + Cl -> N#CC1C=N1 + ClCl | 25.4 | 24.9 |
| C#N + CCC1C=N1 -> N#CCC1C=N1 + C | -8.4 | -8.1 |
| N#CCC1CN1 -> N#CCC1C=N1 + [H][H] | 36.1 | 26.8 |